Enthalpies of isomers of C12H11F3O3 (calculated, isolated molecules, 298.15 K, ±3 kJ/mol)

isomer: ΔH relative to the lowest isomer listed (kJ/mol)
- CC(=O)[C@H](Cc1ccc(C(F)(F)F)cc1)C(=O)O: 0.0
- CC(=O)CC(=O)OCc1ccc(C(F)(F)F)cc1: 42.2
- O=C(O)[C@H](C[C@@H]1CO1)c1ccc(C(F)(F)F)cc1: 118.9
- O=CC[C@H](Cc1ccc(C(F)(F)F)cc1)C(=O)O: 20.3
- C=CCOC(=O)OCc1ccc(C(F)(F)F)cc1: 105.8
- Cc1ccc(C(=O)CCC(=O)OC(F)(F)F)cc1: 14.2